Bonds broken and formed, calculated (isolated molecules, 298.15 K, bond dissociation enthalpies in kcal/mol, ±0.5 kcal/mol):

C=CC(O)OCC=CC=O + O (water) → C=CC(O)O + O=CC=CCO: ΔH 4.7 kcal/mol
  broken: C-O in C=CC(O)OCC=CC=O 75.3, O-H in O (water) 118.6
  formed: C-O in C=CC(O)O 83.4, O-H in O=CC=CCO 105.8